Calculated bond dissociation enthalpies of OCc1cncc(S)c1 (gas phase, 298.15 K, from a machine-learned potential, ±0.02 eV)

bond: radicals formed; bond dissociation enthalpy (eV)
C-O: [OH] + [CH2]c1cncc(S)c1; 3.528
C-C: [CH2]O + Sc1c[c]cnc1; 4.319
C-S: OCc1c[c]cnc1 + [SH]; 3.807
O-H: [O]Cc1cncc(S)c1 + [H]; 4.570
C-H: O[CH]c1cncc(S)c1 + [H]; 3.588
C-H: OCc1[c]ncc(S)c1 + [H]; 4.670
C-H: OCc1cn[c]c(S)c1 + [H]; 4.647
S-H: OCc1cncc([S])c1 + [H]; 3.520
C-H: OCc1[c]c(S)cnc1 + [H]; 4.906